Calculated positions (Å) and forces (eV/Å, ±0.009), distorted molecules. Atoms in the order of the SMILES, hydrogens last

**O=C1[C@@H](S)CC[C@@H]1c1ccccc1**

Energy above the relaxed shape: 0.243 eV

25
positions, forces
O 0.414 2.352 0.592 -0.517 0.907 -0.056
C 0.970 1.302 0.503 0.410 -0.719 0.249
C 2.463 1.118 0.269 0.177 -0.335 -0.024
S 3.458 2.359 1.074 0.493 0.056 0.367
C 2.757 -0.332 0.698 -0.501 0.251 -1.460
C 1.432 -1.048 0.278 1.027 0.781 0.655
C 0.338 -0.066 0.684 -0.290 -0.686 0.902
C -0.988 -0.286 0.014 0.664 0.167 1.169
C -2.107 -0.733 0.736 -0.239 -0.003 -1.211
C -3.310 -0.947 0.072 -0.073 0.147 0.464
C -3.429 -0.668 -1.287 0.211 -0.212 0.555
C -2.339 -0.215 -1.965 2.452 0.510 -0.612
C -1.057 -0.032 -1.321 -2.960 -0.208 -1.352
H 2.609 1.238 -0.801 -0.024 -0.225 -0.314
H 2.560 3.324 0.921 -0.227 0.291 -0.022
H 2.897 -0.353 1.758 0.042 -0.142 0.690
H 3.647 -0.752 0.203 -0.370 0.181 0.227
H 1.409 -1.187 -0.788 0.056 -0.189 -0.526
H 1.370 -1.993 0.775 -0.306 -0.633 0.132
H 0.194 -0.171 1.781 0.109 0.191 -0.393
H -2.043 -0.929 1.779 0.163 -0.067 0.663
H -4.178 -1.285 0.622 0.065 -0.055 0.035
H -4.340 -0.824 -1.809 -0.647 -0.085 -0.202
H -2.392 -0.018 -3.034 -0.104 0.022 0.221
H -0.240 0.359 -1.889 0.389 0.054 -0.155

Bond to hydrogen, length, relaxed length, force on H away from its neighbour:
C3–H14 1.087 1.095 0.281
S4–H15 1.327 1.340 0.368
C5–H16 1.069 1.092 0.692
C5–H17 1.102 1.088 -0.470
C6–H18 1.075 1.092 0.545
C6–H19 1.070 1.087 0.638
C7–H20 1.111 1.096 -0.420
C9–H21 1.063 1.082 0.673
C10–H22 1.082 1.081 -0.017
C11–H23 1.061 1.080 0.667
C12–H24 1.088 1.081 -0.208
C13–H25 1.069 1.084 0.399

**Cc1ccc(/C=C\CC(=O)O)cc1**

Energy above the relaxed shape: 0.951 eV

25
positions, forces
C 3.830 1.186 0.402 1.395 7.155 -0.604
C 2.450 1.107 0.003 -1.523 -1.719 -0.126
C 1.848 -0.101 0.353 -0.820 -0.089 -0.182
C 0.542 -0.393 -0.023 -0.038 -0.079 0.092
C -0.209 0.528 -0.760 0.005 -0.004 -0.001
C -1.595 0.281 -1.187 0.043 0.017 -0.025
C -2.575 -0.326 -0.507 -0.032 -0.014 0.019
C -2.483 -0.865 0.894 -0.043 -0.004 -0.004
C -2.397 -2.369 0.881 0.019 0.000 -0.005
O -1.399 -3.019 1.056 -0.013 0.001 0.005
O -3.592 -2.933 0.613 0.005 -0.016 -0.001
C 0.404 1.729 -1.130 0.010 -0.045 0.052
C 1.707 2.017 -0.747 0.338 0.164 0.037
H 4.569 0.898 -0.278 0.897 -1.192 -0.959
H 4.080 1.051 1.403 0.151 -1.041 1.553
H 4.078 2.468 0.350 -0.468 -3.133 0.154
H 2.409 -0.831 0.921 0.013 0.003 -0.028
H 0.121 -1.353 0.241 -0.029 -0.019 -0.009
H -1.851 0.677 -2.164 -0.007 0.002 -0.006
H -3.541 -0.425 -0.986 0.016 0.000 0.008
H -1.610 -0.480 1.410 0.017 0.003 0.007
H -3.384 -0.585 1.441 0.014 0.001 0.000
H -3.440 -3.886 0.581 -0.006 0.011 -0.002
H -0.154 2.449 -1.717 0.033 -0.002 0.021
H 2.154 2.959 -1.038 0.026 -0.002 0.006

Bond to hydrogen, length, relaxed length, force on H away from its neighbour:
C1–H14 1.045 1.091 1.587
C1–H15 1.041 1.089 1.665
C1–H16 1.307 1.089 -3.168
C3–H17 1.082 1.082 -0.010
C4–H18 1.081 1.081 0.026
C6–H19 1.085 1.085 0.008
C7–H20 1.083 1.083 -0.018
C8–H21 1.085 1.085 0.018
C8–H22 1.091 1.091 -0.011
O11–H23 0.966 0.966 -0.012
C12–H24 1.084 1.084 -0.030
C13–H25 1.083 1.083 0.007